# Deprotonation enthalpies, calculated (gas phase, 298.15 K, machine-learned potential, ±2 kJ/mol)

## CC(=O)NC(S)NC(=O)c1ccccc1

ion formed	atom	deprotonation enthalpy (kJ/mol)
CC(=O)NC([S-])NC(=O)c1ccccc1	S	1387.2
CC(=O)NC(S)[N-]C(=O)c1ccccc1	N	1408.6
CC(=O)[N-]C(S)NC(=O)c1ccccc1	N	1415.9
[CH2-]C(=O)NC(S)NC(=O)c1ccccc1	C	1495.2

## CC(=O)OC1CCCC(F)O1

ion formed	atom	deprotonation enthalpy (kJ/mol)
[CH2-]C(=O)OC1CCCC(F)O1	C	1537.0

## O=[N+]([O-])C1CC(Br)CO1

ion formed	atom	deprotonation enthalpy (kJ/mol)
O=[N+]([O-])[C-]1CC(Br)CO1	C	1490.9